Calculated electron affinities of radicals (gas phase, 298.15 K, machine-learned potential, ±2 kJ/mol)

| radical | anion | electron affinity (kJ/mol) |
| --- | --- | --- |
| [CH2]S(=O)(=O)c1cc(OC(C)=O)ccn1 | [CH2-]S(=O)(=O)c1cc(OC(C)=O)ccn1 | 241 |
| [CH2]C(=O)Oc1ccnc(S(C)(=O)=O)c1 | [CH2-]C(=O)Oc1ccnc(S(C)(=O)=O)c1 | 275 |